## Reaction enthalpies from bond strengths, calculated (isolated molecules, 298.15 K, bond dissociation enthalpies in kJ/mol, ±2 kJ/mol)

CSCNCOC(C)=O + C → CC(C)=O + CSCNCO
Broken: C-O in CSCNCOC(C)=O 421.6, C-H in C 438.0
Formed: C-C in CC(C)=O 352.2, O-H in CSCNCO 442.6
ΔH = 859.6 - 794.8 = 64.8 kJ/mol

CSCNCS(C)(=O)=O + CCl → CNCS(C)(=O)=O + CSCCl
Broken: N-C in CSCNCS(C)(=O)=O 327.4, C-Cl in CCl 349.7
Formed: N-C in CNCS(C)(=O)=O 347.6, C-Cl in CSCCl 318.0
ΔH = 677.1 - 665.6 = 11.5 kJ/mol

FCNCC(F)(F)F + Br → FC(F)(F)CNCBr + F
Broken: C-F in FCNCC(F)(F)F 470.3, Br-H in Br 364.7
Formed: C-Br in FC(F)(F)CNCBr 284.6, F-H in F 570.3
ΔH = 835.0 - 854.9 = -19.9 kJ/mol